Computed proton affinities (isolated molecules, 298.15 K, ±0.02 eV)

NC(=O)c1coc(O)n1

ion formed: atom, proton affinity (eV)
NC(=[OH+])c1coc(O)n1: O, 9.083
NC(=O)c1coc(O)[nH+]1: N, 9.075
NC(=O)c1coc([OH2+])n1: O, 6.555

NC(=O)c1nc(N)co1

NC(=O)c1[nH+]c(N)co1: N, 9.245
NC(=[OH+])c1nc(N)co1: O, 9.184

NC(=O)c1nc(S)co1

NC(=O)c1[nH+]c(S)co1: N, 9.086
NC(=[OH+])c1nc(S)co1: O, 8.942
NC(=O)c1nc([SH2+])co1: S, 7.741

NC(=O)c1ncco1

NC(=O)c1[nH+]cco1: N, 9.118
NC(=[OH+])c1ncco1: O, 8.975

NCc1coc(C=O)n1

[NH3+]Cc1coc(C=O)n1: N, 9.347
NCc1coc(C=O)[nH+]1: N, 9.270
NCc1coc(C=[OH+])n1: O, 8.568

NCc1coc(Cl)n1

[NH3+]Cc1coc(Cl)n1: N, 9.451
NCc1coc(Cl)[nH+]1: N, 9.322